**Geometry, calculated (isolated molecules, Å, at the energy minimum)**

CC(=O)/C=C/C=C/C=C/Br, C8H9BrO

Rotational constants (GHz): 6.861, 0.171, 0.167

19
CC(=O)/C=C/C=C/C=C/Br
C -0.759 1.997 -2.819
C 0.269 0.910 -3.019
O 0.806 0.742 -4.099
C 0.628 0.040 -1.883
C 0.102 0.143 -0.648
C 0.471 -0.720 0.448
C -0.058 -0.612 1.684
C 0.313 -1.477 2.781
C -0.222 -1.351 4.000
Br 0.252 -2.467 5.429
H -0.891 2.526 -3.757
H -1.711 1.571 -2.503
H -0.434 2.695 -2.048
H 1.370 -0.716 -2.106
H -0.641 0.905 -0.440
H 1.213 -1.487 0.252
H -0.800 0.155 1.878
H 1.051 -2.247 2.593
H -0.960 -0.606 4.256

CC(=O)/C=C/C=C/C=C\Br, C8H9BrO

Rotational constants (GHz): 2.959, 0.222, 0.207

19
CC(=O)/C=C/C=C/C=C\Br
C -1.278 -3.047 1.141
C 0.045 -2.623 1.729
O 0.619 -3.314 2.550
C 0.649 -1.348 1.299
C 0.102 -0.511 0.398
C 0.712 0.732 -0.007
C 0.154 1.562 -0.912
C 0.765 2.804 -1.316
C 0.278 3.678 -2.205
Br -1.345 3.443 -3.126
H -2.047 -2.303 1.348
H -1.201 -3.152 0.059
H -1.563 -3.998 1.580
H 1.597 -1.114 1.767
H -0.848 -0.760 -0.063
H 1.662 0.994 0.447
H -0.795 1.298 -1.365
H 1.714 3.065 -0.859
H 0.781 4.594 -2.467